**Conformers (computed, isolated molecules, atoms numbered as in the SMILES, hydrogens last, ±0.004 eV)**

F[C@H]1SCN[C@H]2CC[C@@H](/N=N/c3ccccn3)CO[C@H]12

| conformer | shape | ΔE (eV) |
| --- | --- | --- |
| 1 | C8-C9-N10-N11 -127°; N10-N11-C12-C13 -24°; F1 on C2 equatorial; C7 on C6 equatorial; O19 on C20 equatorial | 0.000 |
| 2 | C8-C9-N10-N11 -124°; N10-N11-C12-C13 -3°; F1 on C2 equatorial; C7 on C6 equatorial; O19 on C20 equatorial | 0.002 |
| 3 | C8-C9-N10-N11 -122°; N10-N11-C12-C13 -23° | 0.004 |
| 4 | C8-C9-N10-N11 -131°; N10-N11-C12-C13 -14° | 0.045 |
| 5 | C8-C9-N10-N11 -117°; N10-N11-C12-C13 27°; F1 on C2 equatorial; C7 on C6 equatorial; O19 on C20 equatorial | 0.088 |

F[C@H]1SCN[C@H]2CC[C@@H](/N=N/c3ccccn3)CO[C@@H]12

| conformer | shape | ΔE (eV) |
| --- | --- | --- |
| 1 | C8-C9-N10-N11 -117°; N10-N11-C12-C13 -26°; F1 on C2 axial; C7 on C6 axial; O19 on C20 equatorial | 0.000 |
| 2 | C8-C9-N10-N11 -131°; N10-N11-C12-C13 145°; F1 on C2 equatorial; C7 on C6 equatorial; O19 on C20 axial | 0.005 |
| 3 | C8-C9-N10-N11 -125°; N10-N11-C12-C13 -26° | 0.044 |
| 4 | C8-C9-N10-N11 -115°; N10-N11-C12-C13 22° | 0.048 |
| 5 | C8-C9-N10-N11 -122°; N10-N11-C12-C13 147° | 0.092 |

COC(=O)c1cccc(Oc2ccccc2)c1

| conformer | shape | ΔE (eV) |
| --- | --- | --- |
| 1 | C1-O2-C3-O4 0°; O2-C3-C5-C6 179°; C8-C9-O10-C11 156°; C9-O10-C11-C12 128° | 0.000 |
| 2 | C1-O2-C3-O4 0°; O2-C3-C5-C6 -178°; C8-C9-O10-C11 -147°; C9-O10-C11-C12 -140° | 0.001 |
| 3 | C1-O2-C3-O4 1°; O2-C3-C5-C6 1°; C8-C9-O10-C11 -155°; C9-O10-C11-C12 54° | 0.002 |
| 4 | C1-O2-C3-O4 0°; O2-C3-C5-C6 -179°; C8-C9-O10-C11 40°; C9-O10-C11-C12 -143° | 0.007 |
| 5 | C1-O2-C3-O4 0°; O2-C3-C5-C6 -178°; C8-C9-O10-C11 16°; C9-O10-C11-C12 73° | 0.011 |

OC(=S)CS

| conformer | shape | ΔE (eV) |
| --- | --- | --- |
| 1 | H6-O1-C2-S3 -2°; O1-C2-C4-S5 -86°; C2-C4-S5-H9 -66° | 0.000 |
| 2 | H6-O1-C2-S3 1°; O1-C2-C4-S5 56°; C2-C4-S5-H9 150° | 0.098 |
| 3 | H6-O1-C2-S3 175°; O1-C2-C4-S5 25°; C2-C4-S5-H9 69° | 0.100 |

COC(=O)[C@H]1CC[C@H]2CCCC[C@](F)(Sc3nnn[nH]3)[C@@H]21

| conformer | shape | ΔE (eV) |
| --- | --- | --- |
| 1 | C1-O2-C3-O4 3°; O2-C3-C5-C6 -50°; C12-C13-S15-C16 111°; C13-S15-C16-N17 -113°; hydrogen bond N20-H···O4 1.85 Å | 0.000 |
| 2 | C1-O2-C3-O4 1°; O2-C3-C5-C6 79°; C12-C13-S15-C16 57°; C13-S15-C16-N17 -132° | 0.012 |
| 3 | C1-O2-C3-O4 0°; O2-C3-C5-C6 177°; C12-C13-S15-C16 58°; C13-S15-C16-N17 -135° | 0.065 |
| 4 | C1-O2-C3-O4 0°; O2-C3-C5-C6 171°; C12-C13-S15-C16 161°; C13-S15-C16-N17 128° | 0.135 |
| 5 | C1-O2-C3-O4 -3°; O2-C3-C5-C6 136°; C12-C13-S15-C16 -38°; C13-S15-C16-N17 -66° | 0.170 |

COC(=O)[C@H]1CC[C@H]2CCCC[C@@](F)(Sc3nnn[nH]3)[C@H]21

| conformer | shape | ΔE (eV) |
| --- | --- | --- |
| 1 | C1-O2-C3-O4 5°; O2-C3-C5-C6 -25°; C12-C13-S15-C16 -86°; C13-S15-C16-N17 107°; hydrogen bond N20-H···O4 1.96 Å | 0.000 |
| 2 | C1-O2-C3-O4 -6°; O2-C3-C5-C6 156°; C12-C13-S15-C16 -89°; C13-S15-C16-N17 94°; hydrogen bond N20-H···O4 1.97 Å | 0.003 |
| 3 | C1-O2-C3-O4 -6°; O2-C3-C5-C6 155°; C12-C13-S15-C16 -89°; C13-S15-C16-N17 96°; hydrogen bond N20-H···O4 1.96 Å | 0.061 |
| 4 | C1-O2-C3-O4 2°; O2-C3-C5-C6 -43°; C12-C13-S15-C16 -3°; C13-S15-C16-N17 -92°; hydrogen bond N20-H···O4 1.95 Å | 0.131 |